## Vibrations, calculated (isolated molecules, harmonic)

### COC(=O)CNc1cccc(C=O)c1, C10H11NO3

Harmonic vibrations (cm^-1): 32, 53, 70, 106, 121, 149, 168, 182, 216, 226, 255, 292, 365, 440, 445, 467, 556, 571, 599, 612, 656, 697, 716, 788, 805, 890, 900, 928, 974, 985, 1010, 1019, 1033, 1039, 1112, 1161, 1186, 1186, 1215, 1220, 1246, 1259, 1288, 1346, 1361, 1388, 1420, 1464, 1486, 1498, 1506, 1508, 1528, 1551, 1635, 1660, 1754, 1803, 2931, 2985, 3062, 3070, 3155, 3180, 3184, 3187, 3193, 3207, 3593
Zero-point energy: 124.2 kcal/mol
Entropy at 298.15 K (vibrations below 60 cm^-1 counted as 60): 486.8 J/(mol K)
Rotational constants (GHz): 1.754, 0.269, 0.234

### CC/C=C/C=N/[S@@](C)=O, C6H11NOS

Harmonic vibrations (cm^-1): 58, 67, 90, 150, 178, 210, 223, 264, 309, 333, 355, 392, 442, 515, 627, 709, 728, 738, 859, 913, 954, 972, 997, 1031, 1034, 1108, 1113, 1139, 1199, 1278, 1297, 1329, 1331, 1378, 1391, 1424, 1456, 1466, 1478, 1509, 1516, 1633, 1699, 3024, 3045, 3051, 3052, 3069, 3119, 3127, 3140, 3161, 3170, 3194
Zero-point energy: 103.0 kcal/mol
Entropy at 298.15 K (vibrations below 60 cm^-1 counted as 60): 429.8 J/(mol K)
Rotational constants (GHz): 4.311, 0.474, 0.447

### CC/C=C/C=N\[S@@](C)=O, C6H11NOS

Harmonic vibrations (cm^-1): 42, 62, 91, 148, 198, 211, 226, 262, 304, 310, 348, 368, 524, 557, 647, 668, 717, 740, 861, 914, 957, 962, 988, 1026, 1032, 1106, 1108, 1130, 1175, 1288, 1295, 1330, 1332, 1386, 1404, 1427, 1459, 1466, 1476, 1508, 1514, 1638, 1688, 3022, 3046, 3049, 3053, 3083, 3122, 3126, 3128, 3160, 3175, 3236
Zero-point energy: 103.1 kcal/mol
Entropy at 298.15 K (vibrations below 60 cm^-1 counted as 60): 429.0 J/(mol K)
Rotational constants (GHz): 3.112, 0.634, 0.554